Bonds broken and formed, calculated (gas phase, 298.15 K, bond dissociation enthalpies in kJ/mol, ±2 kJ/mol)

NCCSc1cnns1 + hydrogen fluoride, F → NCF + CSc1cnns1: ΔH 21 kJ/mol
  broken: C-C in NCCSc1cnns1 324, F-H in hydrogen fluoride, F 570
  formed: C-F in NCF 475, C-H in CSc1cnns1 398

COCS(=O)(=O)NCF + methane, C → CCF + COCS(N)(=O)=O: ΔH 7 kJ/mol
  broken: C-N in COCS(=O)(=O)NCF 405, C-H in methane, C 438
  formed: C-C in CCF 388, N-H in COCS(N)(=O)=O 448

C=Cc1nc(C#N)co1 + hydrogen, [H][H] → N#Cc1cocn1 + ethylene, C=C: ΔH 2 kJ/mol
  broken: C-C in C=Cc1nc(C#N)co1 532, H-H in hydrogen, [H][H] 435
  formed: C-H in N#Cc1cocn1 503, C-H in ethylene, C=C 462